Bonds broken and formed (calculated, gas phase, 298.15 K, bond dissociation enthalpies in kJ/mol, ±2 kJ/mol)

C#Cc1cncnn1 + CCl -> CC#Cc1cncnn1 + Cl: ΔH -55.7 kJ/mol
  broken: C-H in C#Cc1cncnn1 561.3, C-Cl in CCl 349.7
  formed: C-C in CC#Cc1cncnn1 535.6, H-Cl in Cl 431.1